Calculated conformers of C1C[C@H]2CC[C@@H]3CCS[C@]23CCN1 (gas phase, atoms numbered as in the SMILES, hydrogens last, from a machine-learned potential, ±0.4 kJ/mol):

| conformer | shape | relative energy (kJ/mol) |
| --- | --- | --- |
| 1 | differs in other angles | 0.00 |
| 2 | differs in other angles | 2.00 |
| 3 | differs in other angles | 6.21 |
| 4 | differs in other angles | 6.95 |
| 5 | differs in other angles | 10.22 |